Acidities of CC(N)(O)S (calculated, gas phase, 298.15 K, ±1.7 kJ/mol)

ion formed	atom	deprotonation enthalpy (kJ/mol)
CC(N)(O)[S-]	S	1436.8